Calculated bonds broken and formed (gas phase, 298.15 K, bond dissociation enthalpies in kJ/mol, ±2 kJ/mol)

FCC1CS1 + N -> NCF + C1CS1
Broken: C-C in FCC1CS1 393.9, N-H in N 448.6
Formed: C-N in NCF 401.0, C-H in C1CS1 424.6
ΔH = 842.5 - 825.6 = 16.9 kJ/mol

OC1CC1OC(F)(F)F + OO -> O + OC1(O)CC1OC(F)(F)F
Broken: H-C in OC1CC1OC(F)(F)F 431.5, O-O in OO 209.5
Formed: H-O in O 496.4, C-O in OC1(O)CC1OC(F)(F)F 437.7
ΔH = 641.0 - 934.1 = -293.1 kJ/mol

CCCOC(=O)NCCl + Cl -> O=C(NCCl)OCCl + CC
Broken: C-C in CCCOC(=O)NCCl 375.1, Cl-H in Cl 431.1
Formed: C-Cl in O=C(NCCl)OCCl 346.7, C-H in CC 422.8
ΔH = 806.2 - 769.5 = 36.7 kJ/mol

C=CC(CC)NC=Cc1ccco1 + Cl -> C=CC(CCCl)NC=Cc1ccco1 + [H][H]
Broken: C-H in C=CC(CC)NC=Cc1ccco1 425.1, Cl-H in Cl 431.1
Formed: C-Cl in C=CC(CCCl)NC=Cc1ccco1 351.1, H-H in [H][H] 435.4
ΔH = 856.2 - 786.5 = 69.7 kJ/mol